## Electron affinities of radicals, computed (gas phase, 298.15 K, machine-learned potential, ±2 kJ/mol)

radical	anion	electron affinity (kJ/mol)
O=Cc1cccc(N[CH]C(=O)O)c1	O=Cc1cccc(N[CH-]C(=O)O)c1	163
[CH2]C(=O)CC(C)Cl	[CH2-]C(=O)CC(C)Cl	214
O=Cc1cccc([N]CC(=O)O)c1	O=Cc1cccc([N-]CC(=O)O)c1	277
[O]C(=O)c1cccc(C(F)(F)F)n1	O=C([O-])c1cccc(C(F)(F)F)n1	375